# Molecules in contact, computed (gas phase, best geometry found, against the relaxed molecules far apart, ±0.1 kcal/mol)

pair                interaction energy (kcal/mol)  closest contact
COC with Oc1ccccn1  -8.9                           O···H 1.74 Å